# Acidities (computed, gas phase, 298.15 K, from a machine-learned potential, ±0.6 kcal/mol)

## C=CC(C=O)CC(C=C)OC(C)=O

ion formed	atom	deprotonation enthalpy (kcal/mol)
C=C[C-](C=O)CC(C=C)OC(C)=O	C	346.0
C=CC(C=O)CC(C=C)OC([CH2-])=O	C	363.7

## C=CC(C=O)CC(C=C)c1ccc(F)cc1

ion formed	atom	deprotonation enthalpy (kcal/mol)
C=C[C-](C=O)CC(C=C)c1ccc(F)cc1	C	340.3

## C=CC(CC#N)CC(C=C)OC

ion formed	atom	deprotonation enthalpy (kcal/mol)
C=CC([CH-]C#N)CC(C=C)OC	C	367.9

## C=CC(CC(=O)O)CC(C=C)OC(C)=O

ion formed	atom	deprotonation enthalpy (kcal/mol)
C=CC(CC(=O)[O-])CC(C=C)OC(C)=O	O	338.9
C=CC([CH-]C(=O)O)CC(C=C)OC(C)=O	C	359.2
C=CC(CC(=O)O)CC(C=C)OC([CH2-])=O	C	364.0

## C=CC(CC(=O)O)CC(C=C)SC

ion formed	atom	deprotonation enthalpy (kcal/mol)
C=CC(CC(=O)[O-])CC(C=C)SC	O	338.1
C=CC([CH-]C(=O)O)CC(C=C)SC	C	362.1

## C=CC(CC(C)=O)CC(C=C)[Si](C)(C)C

ion formed	atom	deprotonation enthalpy (kcal/mol)
C=CC([CH-]C(C)=O)CC(C=C)[Si](C)(C)C	C	357.8
C=CC(CC([CH2-])=O)CC(C=C)[Si](C)(C)C	C	358.3

## C=CC(CC(C=C)B(O)O)OC(C)=O

ion formed	atom	deprotonation enthalpy (kcal/mol)
C=CC(CC(C=C)B([O-])O)OC(C)=O	O	351.6
C=CC(CC(C=C)B(O)O)OC([CH2-])=O	C	355.3

## C=CC(CC(C=C)C(=C)C)NC(C)=O

ion formed	atom	deprotonation enthalpy (kcal/mol)
C=CC(CC(C=C)C(=C)C)[N-]C(C)=O	N	352.6
C=CC(CC(C=C)C(=C)C)NC([CH2-])=O	C	370.7